# Conformers (computed, isolated molecules, atoms numbered as in the SMILES, hydrogens last, ±0.4 kJ/mol)

## FC/C=C/C=C\Br

conformer	shape	ΔE (kJ/mol)
1	F1-C2-C3-C4 125°; C3-C4-C5-C6 -178°	0.00
2	F1-C2-C3-C4 1°; C3-C4-C5-C6 30°	14.94

## FC/C=C\C=C/Br

conformer	shape	ΔE (kJ/mol)
1	F1-C2-C3-C4 -131°; C3-C4-C5-C6 -178°	0.00
2	F1-C2-C3-C4 -133°; C3-C4-C5-C6 -56°	9.40
3	F1-C2-C3-C4 131°; C3-C4-C5-C6 -62°	15.81
4	F1-C2-C3-C4 -23°; C3-C4-C5-C6 -57°	19.63

## C[C@H](c1cnc2ccccc2c1)[C@H]1CC[C@H](Sc2cncs2)C1

conformer	shape	ΔE (kJ/mol)
1	C1-C2-C3-C4 -46°; C1-C2-C13-C14 57°; C15-C16-S17-C18 168°; C16-S17-C18-C19 102°	0.00
2	C1-C2-C3-C4 129°; C1-C2-C13-C14 -170°; C15-C16-S17-C18 -69°; C16-S17-C18-C19 -92°	0.98
3	C1-C2-C3-C4 -61°; C1-C2-C13-C14 -176°; C15-C16-S17-C18 -70°; C16-S17-C18-C19 -91°	0.98
4	C1-C2-C3-C4 119°; C1-C2-C13-C14 -177°; C15-C16-S17-C18 -171°; C16-S17-C18-C19 -86°	6.06
5	C1-C2-C3-C4 -63°; C1-C2-C13-C14 179°; C15-C16-S17-C18 171°; C16-S17-C18-C19 -97°	7.69

## C[C@H](c1cnc2ccccc2c1)[C@@H]1CC[C@H](Sc2cncs2)C1

conformer	shape	ΔE (kJ/mol)
1	C1-C2-C3-C4 151°; C1-C2-C13-C14 -171°; C15-C16-S17-C18 -66°; C16-S17-C18-C19 -105°	0.00
2	C1-C2-C3-C4 -60°; C1-C2-C13-C14 -61°; C15-C16-S17-C18 -60°; C16-S17-C18-C19 -93°	8.30
3	C1-C2-C3-C4 -62°; C1-C2-C13-C14 -60°; C15-C16-S17-C18 63°; C16-S17-C18-C19 -107°	8.67
4	C1-C2-C3-C4 -63°; C1-C2-C13-C14 -60°; C15-C16-S17-C18 62°; C16-S17-C18-C19 -104°	8.82
5	C1-C2-C3-C4 130°; C1-C2-C13-C14 -59°; C15-C16-S17-C18 -61°; C16-S17-C18-C19 -93°	9.53

## COC(=O)CC(O)(O)c1ccc(C#N)cc1

conformer	shape	ΔE (kJ/mol)
1	C1-O2-C3-O4 0°; O2-C3-C5-C6 -141°; C3-C5-C6-O7 -58°; C5-C6-O7-H22 45°; C5-C6-O8-H23 -170°; hydrogen bond O7-H···O4 1.89 Å	0.00
2	C1-O2-C3-O4 -2°; O2-C3-C5-C6 -52°; C3-C5-C6-O7 69°; C5-C6-O7-H22 -48°; C5-C6-O8-H23 176°	9.77
3	C1-O2-C3-O4 0°; O2-C3-C5-C6 -141°; C3-C5-C6-O7 -176°; C5-C6-O7-H22 171°; C5-C6-O8-H23 40°; hydrogen bond O8-H···O4 1.92 Å	11.02
4	C1-O2-C3-O4 -1°; O2-C3-C5-C6 143°; C3-C5-C6-O7 175°; C5-C6-O7-H22 -170°; C5-C6-O8-H23 -40°; hydrogen bond O8-H···O4 1.91 Å	11.06

## Cn1nc(S(C)(=O)=O)nc1NN

conformer	shape	ΔE (kJ/mol)
1	N3-C4-S5-C6 -2°; N9-C10-N11-N12 8°; C10-N11-N12-H20 26°	0.00
2	N3-C4-S5-C6 -126°; N9-C10-N11-N12 11°; C10-N11-N12-H20 27°	0.40
3	N3-C4-S5-C6 2°; N9-C10-N11-N12 -129°; C10-N11-N12-H20 -154°	3.05
4	N3-C4-S5-C6 -129°; N9-C10-N11-N12 130°; C10-N11-N12-H20 -87°	3.28